## Computed conformers of CP(C)C[Si](C)(C)c1nnccc1O (isolated molecules, atoms numbered as in the SMILES, hydrogens last, from a machine-learned potential, ±0.004 eV)

conformer	shape	ΔE (eV)
1	C1-P2-C4-Si5 -92°; P2-C4-Si5-C6 49°; C4-Si5-C8-N9 -113°; C12-C13-O14-H31 154°	0.000
2	C1-P2-C4-Si5 -82°; P2-C4-Si5-C6 54°; C4-Si5-C8-N9 -162°; C12-C13-O14-H31 -163°	0.038
3	C1-P2-C4-Si5 -180°; P2-C4-Si5-C6 56°; C4-Si5-C8-N9 -58°; C12-C13-O14-H31 178°	0.094
4	C1-P2-C4-Si5 -75°; P2-C4-Si5-C6 -174°; C4-Si5-C8-N9 -121°; C12-C13-O14-H31 -1°	0.148
5	C1-P2-C4-Si5 -173°; P2-C4-Si5-C6 -58°; C4-Si5-C8-N9 120°; C12-C13-O14-H31 1°	0.166